Bond dissociation enthalpies (computed, isolated molecules, 298.15 K, ±2 kJ/mol)

Fc1cccc(NCCl)c1:

bond: radicals formed; bond dissociation enthalpy (kJ/mol)
C-F: fluorine atom, [F] + ClCNc1c[c]ccc1; 530
C-H: Fc1[c]ccc(NCCl)c1 + hydrogen atom, [H]; 486
C-H: Fc1[c]c(NCCl)ccc1 + hydrogen atom, [H]; 484
C-H: Fc1cc[c]c(NCCl)c1 + hydrogen atom, [H]; 476
C-H: Fc1c[c]cc(NCCl)c1 + hydrogen atom, [H]; 473
C-N: Fc1c[c]ccc1 + [NH]CCl; 431
C-H: Fc1cccc(N[CH]Cl)c1 + hydrogen atom, [H]; 398
N-H: Fc1cccc([N]CCl)c1 + hydrogen atom, [H]; 388
C-Cl: [CH2]Nc1cccc(F)c1 + chlorine atom, [Cl]; 327
C-N: [NH]c1cccc(F)c1 + [CH2]Cl; 315

CC(=O)OCN(C)C(=O)CC(F)(F)F:

C-F: CC(=O)OCN(C)C(=O)C[C](F)F + fluorine atom, [F]; 530
C-H: CC(=O)OCN(C)C(=O)[CH]C(F)(F)F + hydrogen atom, [H]; 419
C-O: acetyl radical, C[C]=O + CN(C[O])C(=O)CC(F)(F)F; 413
C-H: [CH2]C(=O)OCN(C)C(=O)CC(F)(F)F + hydrogen atom, [H]; 412
C-H: CC(=O)O[CH]N(C)C(=O)CC(F)(F)F + hydrogen atom, [H]; 406
C-H: [CH2]N(COC(C)=O)C(=O)CC(F)(F)F + hydrogen atom, [H]; 395
C-C: methyl radical, [CH3] + CN(CO[C]=O)C(=O)CC(F)(F)F; 395
C-C: [CH2]C(=O)N(C)COC(C)=O + F[C](F)F; 393
C-N: C[N]COC(C)=O + O=[C]CC(F)(F)F; 382
C-N: [CH2]OC(C)=O + C[N]C(=O)CC(F)(F)F; 380
C-N: CC(=O)OC[N]C(=O)CC(F)(F)F + methyl radical, [CH3]; 379
C-C: CC(=O)OCN(C)[C]=O + [CH2]C(F)(F)F; 356
C-O: CC([O])=O + [CH2]N(C)C(=O)CC(F)(F)F; 348

CP(C)(=O)c1cccc(-c2ccc(F)cc2)c1:

C-F: CP(C)(=O)c1cccc(-c2cc[c]cc2)c1 + fluorine atom, [F]; 530
C-C: CP(C)(=O)c1c[c]ccc1 + Fc1cc[c]cc1; 498
C-H: CP(C)(=O)c1cccc(-c2c[c]c(F)cc2)c1 + hydrogen atom, [H]; 482
C-H: CP(C)(=O)c1c[c]cc(-c2ccc(F)cc2)c1 + hydrogen atom, [H]; 471
C-H: CP(C)(=O)c1cccc(-c2[c]cc(F)cc2)c1 + hydrogen atom, [H]; 471
C-H: CP(C)(=O)c1cc[c]c(-c2ccc(F)cc2)c1 + hydrogen atom, [H]; 471
C-H: CP(C)(=O)c1[c]ccc(-c2ccc(F)cc2)c1 + hydrogen atom, [H]; 468
C-H: CP(C)(=O)c1[c]c(-c2ccc(F)cc2)ccc1 + hydrogen atom, [H]; 466
C-H: [CH2]P(C)(=O)c1cccc(-c2ccc(F)cc2)c1 + hydrogen atom, [H]; 431
C-P: C[P](C)=O + Fc1ccc(-c2c[c]ccc2)cc1; 407
C-P: methyl radical, [CH3] + C[P](=O)c1cccc(-c2ccc(F)cc2)c1; 357

CC(=O)NCNC(=O)C(N)O:

N-H: CC(=O)NC[N]C(=O)C(N)O + hydrogen atom, [H]; 466
O-H: CC(=O)NCNC(=O)C(N)[O] + hydrogen atom, [H]; 456
N-H: CC(=O)[N]CNC(=O)C(N)O + hydrogen atom, [H]; 456
C-N: CC(=O)NC[NH] + NC(O)[C]=O; 440
N-H: CC(=O)NCNC(=O)C([NH])O + hydrogen atom, [H]; 430
C-N: acetyl radical, C[C]=O + [NH]CNC(=O)C(N)O; 413
C-H: [CH2]C(=O)NCNC(=O)C(N)O + hydrogen atom, [H]; 411
C-N: [CH2]NC(C)=O + [NH]C(=O)C(N)O; 407
C-H: CC(=O)N[CH]NC(=O)C(N)O + hydrogen atom, [H]; 388
C-N: CC([NH])=O + [CH2]NC(=O)C(N)O; 387
C-C: methyl radical, [CH3] + NC(O)C(=O)NCN[C]=O; 374
C-O: CC(=O)NCNC(=O)[CH]N + hydroxyl radical, [OH]; 369
C-C: CC(=O)NCN[C]=O + N[CH]O; 368
C-H: CC(=O)NCNC(=O)[C](N)O + hydrogen atom, [H]; 347
C-N: CC(=O)NCNC(=O)[CH]O + amino radical, [NH2]; 331

FC(F)(F)C1CCN(C(F)(F)F)CC1:

C-F: fluorine atom, [F] + F[C](F)C1CCN(C(F)(F)F)CC1; 535
C-F: F[C](F)N1CCC(C(F)(F)F)CC1 + fluorine atom, [F]; 524
C-H: FC(F)(F)C1[CH]CN(C(F)(F)F)CC1 + hydrogen atom, [H]; 426
C-C: F[C](F)F + FC(F)(F)N1CC[CH]CC1; 420
C-H: FC(F)(F)[C]1CCN(C(F)(F)F)CC1 + hydrogen atom, [H]; 419
C-N: FC(F)(F)C1CC[N]CC1 + F[C](F)F; 408
C-H: FC(F)(F)C1C[CH]N(C(F)(F)F)CC1 + hydrogen atom, [H]; 399

C=COC(C=C)C(N)=O:

N-H: C=COC(C=C)C([NH])=O + hydrogen atom, [H]; 482
C-H: [CH]=COC(C=C)C(N)=O + hydrogen atom, [H]; 478
C-H: [CH]=CC(OC=C)C(N)=O + hydrogen atom, [H]; 469
C-H: C=[C]OC(C=C)C(N)=O + hydrogen atom, [H]; 461
C-H: C=[C]C(OC=C)C(N)=O + hydrogen atom, [H]; 460
C-N: C=COC([C]=O)C=C + amino radical, [NH2]; 423
C-O: vinyl radical, [CH]=C + C=CC([O])C(N)=O; 417
C-C: C=CO[CH]C(N)=O + vinyl radical, [CH]=C; 386
C-H: C=CO[C](C=C)C(N)=O + hydrogen atom, [H]; 336
C-C: C=C[CH]OC=C + N[C]=O; 296
C-O: C=C[O] + C=C[CH]C(N)=O; 201

CSc1cc(C2CC2)ccn1:

C-H: CSc1cc(C2CC2)[c]cn1 + hydrogen atom, [H]; 475
C-C: CSc1c[c]ccn1 + [CH]1CC1; 474
C-H: CSc1[c]c(C2CC2)ccn1 + hydrogen atom, [H]; 473
C-H: CSc1cc(C2[CH]C2)ccn1 + hydrogen atom, [H]; 454
C-H: CSc1cc(C2CC2)c[c]n1 + hydrogen atom, [H]; 451
C-H: CSc1cc([C]2CC2)ccn1 + hydrogen atom, [H]; 415
C-H: [CH2]Sc1cc(C2CC2)ccn1 + hydrogen atom, [H]; 396
C-S: C[S] + [c]1cc(C2CC2)ccn1; 354
C-S: methyl radical, [CH3] + [S]c1cc(C2CC2)ccn1; 308

CSc1cccc(C(=O)NCC(F)(F)F)c1:

C-F: CSc1cccc(C(=O)NC[C](F)F)c1 + fluorine atom, [F]; 535
C-H: CSc1[c]ccc(C(=O)NCC(F)(F)F)c1 + hydrogen atom, [H]; 475
C-H: CSc1c[c]cc(C(=O)NCC(F)(F)F)c1 + hydrogen atom, [H]; 473
C-H: CSc1cc[c]c(C(=O)NCC(F)(F)F)c1 + hydrogen atom, [H]; 467
C-H: CSc1[c]c(C(=O)NCC(F)(F)F)ccc1 + hydrogen atom, [H]; 464
N-H: CSc1cccc(C(=O)[N]CC(F)(F)F)c1 + hydrogen atom, [H]; 449
C-C: CSc1c[c]ccc1 + O=[C]NCC(F)(F)F; 429
C-N: CSc1cccc([C]=O)c1 + [NH]CC(F)(F)F; 406
C-N: CSc1cccc(C([NH])=O)c1 + [CH2]C(F)(F)F; 400
C-H: [CH2]Sc1cccc(C(=O)NCC(F)(F)F)c1 + hydrogen atom, [H]; 397
C-H: CSc1cccc(C(=O)N[CH]C(F)(F)F)c1 + hydrogen atom, [H]; 394
C-C: [CH2]NC(=O)c1cccc(SC)c1 + F[C](F)F; 386
C-S: C[S] + O=C(NCC(F)(F)F)c1c[c]ccc1; 364
C-S: methyl radical, [CH3] + O=C(NCC(F)(F)F)c1cccc([S])c1; 287